Conformers of C[S@@](=O)CC(=O)O/N=C/c1ccc([N+](=O)[O-])cc1, computed (gas phase, atoms numbered as in the SMILES, hydrogens last, ±0.004 eV):

conformer,shape,energy above the lowest (eV)
1,C1-S2-C4-C5 -63°; S2-C4-C5-O6 85°; C4-C5-O7-N8 178°; C5-O7-N8-C9 -164°; N8-C9-C10-C11 -1°,0.000
2,C1-S2-C4-C5 -64°; S2-C4-C5-O6 85°; C4-C5-O7-N8 178°; C5-O7-N8-C9 -168°; N8-C9-C10-C11 0°,0.000
3,C1-S2-C4-C5 -65°; S2-C4-C5-O6 87°; C4-C5-O7-N8 179°; C5-O7-N8-C9 -152°; N8-C9-C10-C11 -176°,0.003
4,C1-S2-C4-C5 75°; S2-C4-C5-O6 -82°; C4-C5-O7-N8 -176°; C5-O7-N8-C9 -179°; N8-C9-C10-C11 0°,0.016
5,C1-S2-C4-C5 -58°; S2-C4-C5-O6 93°; C4-C5-O7-N8 -2°; C5-O7-N8-C9 167°; N8-C9-C10-C11 -165°,0.025